Computed isomers (isolated molecules, 298.15 K, ±0.2 kcal/mol)

C12H21NO2

| isomer | ΔH relative to the lowest isomer listed (kcal/mol) |
| --- | --- |
| C1C[C@H]2CNCO[C@H]2C[C@@H]2CCO[C@@H]2C1 | 0.0 |
| C1C[C@H]2CNCO[C@H]2C[C@@H]2CCO[C@H]2C1 | 2.6 |
| C1C[C@H]2CNCO[C@H]2C[C@H]2CCO[C@H]2C1 | 3.9 |
| C1C[C@H]2CNCO[C@H]2C[C@H]2CCO[C@@H]2C1 | 4.8 |

C9H13N3O3

| isomer | ΔH relative to the lowest isomer listed (kcal/mol) |
| --- | --- |
| O=C(O[C@H]1CCC[C@H](O)C1)c1nc[nH]n1 | 0.0 |
| O=C(O[C@H]1CCC[C@@H](O)C1)c1nc[nH]n1 | 0.1 |

C13H19N3O3S

| isomer | ΔH relative to the lowest isomer listed (kcal/mol) |
| --- | --- |
| Cc1oncc1C[C@H](N)[C@H]1C[C@H]2NCS[C@H]2[C@@H]1C(=O)O | 0.0 |
| Cc1oncc1C[C@H](N)[C@@H]1C[C@H]2NCS[C@H]2[C@H]1C(=O)O | 1.0 |
| Cc1oncc1C[C@H](N)[C@@H]1C[C@@H]2NCS[C@H]2[C@H]1C(=O)O | 9.5 |
| Cc1oncc1C[C@H](N)[C@@H]1C[C@H]2NCS[C@@H]2[C@@H]1C(=O)O | 12.2 |

C3H7O2P

| isomer | ΔH relative to the lowest isomer listed (kcal/mol) |
| --- | --- |
| C[P@H]CC(=O)O | 0.0 |
| CP(C)/C=[O+]\[O-] | 108.8 |

C5H8O

| isomer | ΔH relative to the lowest isomer listed (kcal/mol) |
| --- | --- |
| C/C=C/C=C/O | 0.0 |
| C/C=C/C=C\O | 0.1 |
| C/C=C\C=C\O | 0.9 |
| C/C=C\C=C/O | 1.0 |

C10H11ClN2O

| isomer | ΔH relative to the lowest isomer listed (kcal/mol) |
| --- | --- |
| C#C[C@H](Cl)[C@H](C)c1cnncc1OC | 0.0 |
| C#C[C@H](Cl)[C@@H](C)c1cnncc1OC | 0.3 |

C6H8O2

| isomer | ΔH relative to the lowest isomer listed (kcal/mol) |
| --- | --- |
| O=C/C(=C\O)C1CC1 | 0.0 |
| O=C/C(=C/O)C1CC1 | 3.4 |

C12H15BN2O3S

| isomer | ΔH relative to the lowest isomer listed (kcal/mol) |
| --- | --- |
| O/N=C\COB(O)c1c[nH]c(C#C[C@H]2CCSC2)c1 | 0.0 |
| O/N=C/COB(O)c1c[nH]c(C#C[C@H]2CCSC2)c1 | 0.4 |